Bond strengths, calculated (gas phase, 298.15 K, some bonds left out, ±3 kJ/mol)

**CS(=O)(=O)C12SCNC1(S(N)(=O)=O)CCC2C#N**

bond  radicals formed                                                 bond dissociation enthalpy (kJ/mol)
C-S   methyl radical, [CH3] + N#CC1CCC2(S(N)(=O)=O)NCSC12[S](=O)=O    300.9
C-S   C[S](=O)=O + N#CC1CCC2(S(N)(=O)=O)NCS[C]12                      251.2
C-S   CS(=O)(=O)C12SCN[C]1CCC2C#N + N[S](=O)=O                        269.3
N-S   CS(=O)(=O)C12SCNC1([S](=O)=O)CCC2C#N + amino radical, [NH2]     328.5
C-C   CS(=O)(=O)C12[CH]CCC1(S(N)(=O)=O)NCS2 + [C]#N                   488.4
C-H   [CH2]S(=O)(=O)C12SCNC1(S(N)(=O)=O)CCC2C#N + hydrogen atom, [H]  437.2
C-H   CS(=O)(=O)C12S[CH]NC1(S(N)(=O)=O)CCC2C#N + hydrogen atom, [H]   385.5
N-H   CS(=O)(=O)C12SC[N]C1(S(N)(=O)=O)CCC2C#N + hydrogen atom, [H]    396.4
N-H   CS(=O)(=O)C12SCNC1(S([NH])(=O)=O)CCC2C#N + hydrogen atom, [H]   461.9
C-H   CS(=O)(=O)C12SCNC1(S(N)(=O)=O)[CH]CC2C#N + hydrogen atom, [H]   403.2
C-H   CS(=O)(=O)C12SCNC1(S(N)(=O)=O)C[CH]C2C#N + hydrogen atom, [H]   433.2
C-H   CS(=O)(=O)C12SCNC1(S(N)(=O)=O)CC[C]2C#N + hydrogen atom, [H]    381.0

**CS(=O)(=O)C1C(C(F)(F)F)C1(F)C(F)F**

bond  radicals formed                                             bond dissociation enthalpy (kJ/mol)
C-S   methyl radical, [CH3] + O=[S](=O)C1C(C(F)(F)F)C1(F)C(F)F    317.7
C-S   C[S](=O)=O + FC(F)C1(F)[CH]C1C(F)(F)F                       328.3
C-C   CS(=O)(=O)C1[CH]C1(F)C(F)F + F[C](F)F                       437.1
C-F   CS(=O)(=O)C1C([C](F)F)C1(F)C(F)F + fluorine atom, [F]       526.4
C-F   CS(=O)(=O)C1[C](C(F)F)C1C(F)(F)F + fluorine atom, [F]       478.2
C-C   CS(=O)(=O)C1[C](F)C1C(F)(F)F + F[CH]F                       418.3
C-F   CS(=O)(=O)C1C(C(F)(F)F)C1(F)[CH]F + fluorine atom, [F]      491.0
C-H   [CH2]S(=O)(=O)C1C(C(F)(F)F)C1(F)C(F)F + hydrogen atom, [H]  438.7
C-H   CS(=O)(=O)[C]1C(C(F)(F)F)C1(F)C(F)F + hydrogen atom, [H]    463.3
C-H   CS(=O)(=O)C1[C](C(F)(F)F)C1(F)C(F)F + hydrogen atom, [H]    467.4
C-H   CS(=O)(=O)C1C(C(F)(F)F)C1(F)[C](F)F + hydrogen atom, [H]    432.1

**CS(=O)(=O)C1CC(NC(=O)Nc2cnno2)CN1C(F)(F)F**

bond  radicals formed                                                     bond dissociation enthalpy (kJ/mol)
C-S   methyl radical, [CH3] + O=C(Nc1cnno1)NC1CC([S](=O)=O)N(C(F)(F)F)C1  302.2
C-S   C[S](=O)=O + O=C(Nc1cnno1)NC1C[CH]N(C(F)(F)F)C1                     283.7
C-N   CS(=O)(=O)C1C[CH]CN1C(F)(F)F + [NH]C(=O)Nc1cnno1                    394.6
C-N   CS(=O)(=O)C1CC([NH])CN1C(F)(F)F + O=[C]Nc1cnno1                     422.0
C-N   CS(=O)(=O)C1CC(N[C]=O)CN1C(F)(F)F + [NH]c1cnno1                     340.5
C-N   CS(=O)(=O)C1CC(NC(=O)Nc2cnno2)C[N]1 + F[C](F)F                      385.8
C-F   CS(=O)(=O)C1CC(NC(=O)Nc2cnno2)CN1[C](F)F + fluorine atom, [F]       519.1
C-H   [CH2]S(=O)(=O)C1CC(NC(=O)Nc2cnno2)CN1C(F)(F)F + hydrogen atom, [H]  440.8
C-H   CS(=O)(=O)[C]1CC(NC(=O)Nc2cnno2)CN1C(F)(F)F + hydrogen atom, [H]    410.2
C-H   CS(=O)(=O)C1[CH]C(NC(=O)Nc2cnno2)CN1C(F)(F)F + hydrogen atom, [H]   414.5
C-H   CS(=O)(=O)C1C[C](NC(=O)Nc2cnno2)CN1C(F)(F)F + hydrogen atom, [H]    407.9
N-H   CS(=O)(=O)C1CC([N]C(=O)Nc2cnno2)CN1C(F)(F)F + hydrogen atom, [H]    441.4
N-H   CS(=O)(=O)C1CC(NC(=O)[N]c2cnno2)CN1C(F)(F)F + hydrogen atom, [H]    388.7
C-H   CS(=O)(=O)C1CC(NC(=O)Nc2[c]nno2)CN1C(F)(F)F + hydrogen atom, [H]    516.3
C-H   CS(=O)(=O)C1CC(NC(=O)Nc2cnno2)[CH]N1C(F)(F)F + hydrogen atom, [H]   397.5

**CS(=O)(=O)C1CC(SCc2cnc(NO)s2)CCCN1**

bond  radicals formed                                                bond dissociation enthalpy (kJ/mol)
C-S   C[S](=O)=O + ONc1ncc(CSC2C[CH]NCCC2)s1                         266.3
C-S   CS(=O)(=O)C1C[CH]CCCN1 + ONc1ncc(C[S])s1                       306.7
C-S   CS(=O)(=O)C1CC([S])CCCN1 + [CH2]c1cnc(NO)s1                    257.1
C-C   [CH2]SC1CCCNC(S(C)(=O)=O)C1 + ONc1nc[c]s1                      424.1
C-N   CS(=O)(=O)C1CC(SCc2cn[c]s2)CCCN1 + [NH]O                       354.0
N-O   CS(=O)(=O)C1CC(SCc2cnc([NH])s2)CCCN1 + hydroxyl radical, [OH]  185.3
C-H   [CH2]S(=O)(=O)C1CC(SCc2cnc(NO)s2)CCCN1 + hydrogen atom, [H]    437.2
C-H   CS(=O)(=O)[C]1CC(SCc2cnc(NO)s2)CCCN1 + hydrogen atom, [H]      352.4
C-H   CS(=O)(=O)C1[CH]C(SCc2cnc(NO)s2)CCCN1 + hydrogen atom, [H]     400.0
C-H   CS(=O)(=O)C1C[C](SCc2cnc(NO)s2)CCCN1 + hydrogen atom, [H]      377.9
C-H   CS(=O)(=O)C1CC(S[CH]c2cnc(NO)s2)CCCN1 + hydrogen atom, [H]     348.7
C-H   CS(=O)(=O)C1CC(SCc2[c]nc(NO)s2)CCCN1 + hydrogen atom, [H]      462.4
N-H   CS(=O)(=O)C1CC(SCc2cnc([N]O)s2)CCCN1 + hydrogen atom, [H]      309.6
O-H   CS(=O)(=O)C1CC(SCc2cnc(N[O])s2)CCCN1 + hydrogen atom, [H]      304.7
C-H   CS(=O)(=O)C1CC(SCc2cnc(NO)s2)[CH]CCN1 + hydrogen atom, [H]     398.8
C-H   CS(=O)(=O)C1CC(SCc2cnc(NO)s2)C[CH]CN1 + hydrogen atom, [H]     404.1
C-H   CS(=O)(=O)C1CC(SCc2cnc(NO)s2)CC[CH]N1 + hydrogen atom, [H]     382.2
N-H   CS(=O)(=O)C1CC(SCc2cnc(NO)s2)CCC[N]1 + hydrogen atom, [H]      376.3